## Calculated proton affinities (gas phase, 298.15 K, from a machine-learned potential, ±0.02 eV)

### C=CC(OCC=CSC)S(C)=O

ion formed,atom,proton affinity (eV)
C=CC(OCC=CSC)S(C)=[OH+],O,9.601
C=CC(OCC=C[SH+]C)S(C)=O,S,8.987

### O=C(Nc1cnc2c(n1)OCSC2)NC1CCCCO1

ion formed,atom,proton affinity (eV)
O=C(Nc1cnc2c([nH+]1)OCSC2)NC1CCCCO1,N,10.032
[OH+]=C(Nc1cnc2c(n1)OCSC2)NC1CCCCO1,O,9.789
O=C(Nc1c[nH+]c2c(n1)OCSC2)NC1CCCCO1,N,9.787
O=C(Nc1cnc2c(n1)OC[SH+]C2)NC1CCCCO1,S,8.491
O=C(Nc1cnc2c(n1)[OH+]CSC2)NC1CCCCO1,O,8.219

### C#CC1CCCC(N[N+](=O)[O-])C1

ion formed,atom,proton affinity (eV)
C#CC1CCCC([NH2+][N+](=O)[O-])C1,N,8.634

### C=CC(=O)OCc1ccc(C)cc1

ion formed,atom,proton affinity (eV)
C=CC(=[OH+])OCc1ccc(C)cc1,O,8.950
C=CC(=O)[OH+]Cc1ccc(C)cc1,O,8.103

### C=Cc1cnc(C(C)=O)cn1

ion formed,atom,proton affinity (eV)
C=Cc1c[nH+]c(C(C)=O)cn1,N,9.323
C=Cc1cnc(C(C)=O)c[nH+]1,N,9.201
C=Cc1cnc(C(C)=[OH+])cn1,O,8.974

### CS(=O)C=Cc1ccccc1

ion formed,atom,proton affinity (eV)
CS(=[OH+])C=Cc1ccccc1,O,9.488

### CN(C)c1ccc2cccc(F)c2c1

ion formed,atom,proton affinity (eV)
C[NH+](C)c1ccc2cccc(F)c2c1,N,9.754

### COS(=O)(=O)OCN(C)C

ion formed,atom,proton affinity (eV)
COS(=O)(=O)OC[NH+](C)C,N,9.533